# Proton affinities, computed (gas phase, 298.15 K, from a machine-learned potential, ±1.9 kJ/mol)

## C=COC(=O)CC1CO1

ion formed: atom | proton affinity (kJ/mol)
C=COC(=[OH+])CC1CO1: O | 858

## C=COC(=O)CCC

C=COC(=[OH+])CCC: O | 824

## C=COC(=O)CCC(=O)O

C=COC(=[OH+])CCC(=O)O: O | 871

## C=COC(=O)CCC(C)=O

C=COC(=[OH+])CCC(C)=O: O | 885

## C=COC(=O)CCN

C=COC(=O)CC[NH3+]: N | 934

## C=COC(=O)CCO

C=COC(=[OH+])CCO: O | 856

## C=COC(=O)CCl

C=COC(=[OH+])CCl: O | 804
C=C[OH+]C(=O)CCl: O | 714

## C=COC(=O)CN

C=COC(=O)C[NH3+]: N | 895
C=COC(=[OH+])CN: O | 860

## C=COC(=O)COC

C=COC(=[OH+])COC: O | 841
C=COC(=O)C[OH+]C: O | 818
C=C[OH+]C(=O)COC: O | 758

## C=COC(=O)COc1ccccc1

C=COC(=[OH+])COc1ccccc1: O | 836
C=COC(=O)C[OH+]c1ccccc1: O | 816
C=C[OH+]C(=O)COc1ccccc1: O | 754

## C=COC(=O)CS

C=COC(=[OH+])CS: O | 825
C=COC(=O)C[SH2+]: S | 787

## C=COC(=O)CSC

C=COC(=[OH+])CSC: O | 838
C=COC(=O)C[SH+]C: S | 833